## Molecules in contact, computed (gas phase, best geometry found, against the relaxed molecules far apart, ±0.4 kJ/mol)

pair: binding energy (kJ/mol) | closest contact
OCOB(O)O with CNC: 36.9 | H···N 1.81 Å
CN with F: 57.1 | N···H 1.65 Å
[F-] with CF: 58.8 | F···H 2.44 Å
C=C(C)CCCl with CSC: 17.7 | H···H 2.72 Å
O=COCCO with CSC: 23.9 | H···S 2.36 Å
CC(C#N)C#N with OC=O: 39.5 | N···H 2.00 Å
CCOC(=O)O with CO: 49.0 | H···O 1.74 Å
[NH4+] with FF: 12.7 | H···F 2.01 Å